Electron affinities of radicals (calculated, isolated molecules, 298.15 K, ±0.02 eV)

| radical | anion | electron affinity (eV) |
| --- | --- | --- |
| [NH]C(=O)c1cocc1CN | [NH-]C(=O)c1cocc1CN | 3.255 |